**Bonds broken and formed (calculated, gas phase, 298.15 K, bond dissociation enthalpies in kJ/mol, ±2 kJ/mol)**

CC(=O)C(C)CCC#N + C -> CC(C)=O + CCCCC#N
Broken: C-C in CC(=O)C(C)CCC#N 347, C-H in C 438
Formed: C-C in CC(C)=O 352, C-H in CCCCC#N 415
ΔH = 785 - 767 = 18 kJ/mol

CC(=O)C(C)CCF + O -> OCCF + CCC(C)=O
Broken: C-C in CC(=O)C(C)CCF 340, O-H in O 496
Formed: C-O in OCCF 400, C-H in CCC(C)=O 383
ΔH = 836 - 783 = 53 kJ/mol

CC(=O)CCC(C)CO + S -> CC(S)CO + CCC(C)=O
Broken: C-C in CC(=O)CCC(C)CO 379, S-H in S 380
Formed: C-S in CC(S)CO 319, C-H in CCC(C)=O 425
ΔH = 759 - 744 = 15 kJ/mol

CC(=O)CCC(C)S + N -> CC(S)CCN + CC=O
Broken: C-C in CC(=O)CCC(C)S 355, N-H in N 449
Formed: C-N in CC(S)CCN 360, C-H in CC=O 373
ΔH = 804 - 733 = 71 kJ/mol

CC(=O)NC(C)CCF + C -> CC(C)=O + CC(N)CCF
Broken: C-N in CC(=O)NC(C)CCF 403, C-H in C 438
Formed: C-C in CC(C)=O 352, N-H in CC(N)CCF 418
ΔH = 841 - 770 = 71 kJ/mol

CC(=O)NCCC(C)C + N -> CC(=O)NCCN + CCC
Broken: C-C in CC(=O)NCCC(C)C 370, N-H in N 449
Formed: C-N in CC(=O)NCCN 368, C-H in CCC 412
ΔH = 819 - 780 = 39 kJ/mol

CC(=O)NCCC(C)F + Cl -> CC(F)Cl + CCNC(C)=O
Broken: C-C in CC(=O)NCCC(C)F 388, Cl-H in Cl 431
Formed: C-Cl in CC(F)Cl 358, C-H in CCNC(C)=O 427
ΔH = 819 - 785 = 34 kJ/mol

CC(=O)NCCC(C)N + [H][H] -> CNC(C)=O + CC(C)N
Broken: C-C in CC(=O)NCCC(C)N 361, H-H in [H][H] 435
Formed: C-H in CNC(C)=O 392, C-H in CC(C)N 428
ΔH = 796 - 820 = -24 kJ/mol

CC(=O)NCCC(C)O + C -> CNCCC(C)O + CC=O
Broken: N-C in CC(=O)NCCC(C)O 413, C-H in C 438
Formed: N-C in CNCCC(C)O 345, C-H in CC=O 373
ΔH = 851 - 718 = 133 kJ/mol